Computed positions (Å), relaxed positions (Å), forces (eV/Å, ±0.009) and work on the way back, half of force times distance (eV), distorted molecules. Atoms in the order of the SMILES, hydrogens last

CC(=O)O[C@@H](CC1CCC1)c1cccs1

atom	x (Å)	y (Å)	z (Å)	x0 (Å)	y0 (Å)	z0 (Å)	Fx (eV/Å)	Fy (eV/Å)	Fz (eV/Å)	work (eV)
C1	-3.136	-0.892	2.958	-3.132	-0.911	2.983	-1.978	-0.651	0.269	0.006
C2	-1.857	-0.428	2.481	-1.810	-0.422	2.473	3.664	0.691	-1.402	0.094
O3	-0.985	0.161	3.134	-0.986	0.168	3.122	-1.939	-1.070	-1.400	0.006
O4	-1.674	-0.823	1.143	-1.661	-0.728	1.167	0.556	1.190	1.172	0.074
C5	-0.425	-0.258	0.451	-0.461	-0.220	0.537	-4.402	5.257	5.752	0.426
C6	-0.184	-1.087	-0.569	-0.181	-1.134	-0.642	-0.305	-6.127	-7.423	0.414
C7	1.058	-0.720	-1.359	1.096	-0.753	-1.358	0.962	-1.069	0.248	0.036
C8	2.387	-0.891	-0.571	2.440	-0.877	-0.601	0.589	-0.808	-0.822	0.022
C9	3.109	-1.340	-1.880	3.082	-1.346	-1.924	-3.864	1.182	-1.272	0.077
C10	1.601	-1.655	-2.495	1.668	-1.714	-2.423	1.899	-3.325	7.348	0.426
C11	-0.711	1.244	0.163	-0.643	1.215	0.163	0.397	-2.996	-0.760	0.057
C12	-0.038	2.273	0.665	-0.025	2.300	0.719	2.057	2.998	2.577	0.123
C13	-0.390	3.566	0.057	-0.416	3.528	0.120	-1.035	-3.185	0.277	0.083
C14	-1.383	3.348	-0.876	-1.331	3.349	-0.877	1.005	2.185	-0.099	0.027
S15	-1.710	1.732	-1.116	-1.717	1.695	-1.097	-1.156	-0.926	-0.622	0.015
H16	-3.161	-0.763	4.025	-3.179	-0.768	4.056	-0.164	-0.001	0.395	0.008
H17	-3.307	-1.952	2.700	-3.269	-1.959	2.729	0.224	0.502	0.082	0.004
H18	-3.975	-0.330	2.504	-3.928	-0.346	2.500	0.544	-0.167	0.161	0.014
H19	0.279	-0.217	1.226	0.352	-0.272	1.261	1.387	-0.237	0.951	0.074
H20	-0.110	-2.205	-0.198	-0.102	-2.157	-0.266	-0.034	2.106	-0.709	0.075
H21	-1.065	-1.096	-1.387	-1.030	-1.105	-1.331	1.494	-0.002	1.924	0.080
H22	1.001	0.288	-1.730	1.009	0.251	-1.778	-0.130	0.557	-0.109	-0.008
H23	2.794	0.006	-0.135	2.842	0.011	-0.118	0.106	0.176	0.473	0.007
H24	2.390	-1.745	0.149	2.398	-1.692	0.126	-0.292	0.782	-0.413	0.024
H25	3.758	-2.154	-1.909	3.828	-2.137	-1.878	1.233	-0.989	0.100	0.036
H26	3.369	-0.502	-2.507	3.491	-0.506	-2.482	0.968	0.347	0.233	0.061
H27	1.418	-2.786	-2.108	1.422	-2.748	-2.180	0.009	2.393	-1.175	0.088
H28	1.393	-1.565	-3.458	1.421	-1.524	-3.466	-0.929	0.649	-4.102	0.017
H29	0.664	2.229	1.597	0.668	2.210	1.541	-1.316	-0.179	-2.029	0.056
H30	-0.035	4.474	0.431	-0.042	4.495	0.418	0.397	1.260	0.180	0.011
H31	-1.846	4.136	-1.476	-1.805	4.099	-1.488	0.056	-0.543	0.195	0.010

Sum of the work: 2.442 eV. Energy above the relaxed shape: 2.402 eV

C=C(C)C/N=C(\C)OC

atom	x (Å)	y (Å)	z (Å)	x0 (Å)	y0 (Å)	z0 (Å)	Fx (eV/Å)	Fy (eV/Å)	Fz (eV/Å)	work (eV)
C1	-2.059	0.332	-0.498	-1.943	0.449	-0.591	2.026	1.966	1.255	0.174
C2	-1.351	0.927	0.530	-1.386	0.918	0.525	-5.919	1.052	-3.039	0.106
C3	-1.959	2.082	1.330	-1.967	2.065	1.296	-1.875	-1.326	1.077	0.000
C4	-0.171	0.457	1.026	-0.122	0.350	1.119	5.254	-5.075	5.797	0.670
N5	0.477	-0.778	0.489	0.384	-0.824	0.441	-4.581	-0.616	2.615	0.164
C6	1.242	-0.602	-0.406	1.234	-0.654	-0.482	2.042	-6.353	-4.670	0.334
C7	1.797	0.487	-0.934	1.818	0.632	-0.989	4.117	9.494	-3.915	0.839
O8	1.702	-1.781	-1.284	1.741	-1.712	-1.150	-1.468	1.607	4.569	0.333
C9	1.166	-2.934	-0.543	1.271	-2.988	-0.718	0.961	-2.243	-7.000	0.724
H10	-2.818	0.836	-1.028	-2.850	0.890	-0.981	-1.354	0.577	0.314	0.045
H11	-1.594	-0.348	-1.139	-1.514	-0.387	-1.126	0.841	-1.536	-0.386	0.061
H12	-1.223	2.867	1.349	-1.253	2.888	1.366	0.062	0.564	0.345	0.008
H13	-2.119	1.637	2.442	-2.204	1.762	2.318	0.260	1.377	-2.412	0.225
H14	-2.990	2.482	0.911	-2.875	2.438	0.828	2.250	-0.985	0.822	0.117
H15	-0.310	-0.001	2.167	-0.337	0.070	2.153	-0.164	1.765	-2.228	0.080
H16	0.708	1.065	1.143	0.618	1.160	1.174	-0.361	1.591	0.202	0.095
H17	1.012	1.315	-1.134	1.031	1.364	-1.160	0.970	-1.280	0.223	-0.025
H18	2.475	1.058	-0.160	2.512	1.042	-0.256	-0.965	-1.184	-1.325	0.055
H19	2.435	0.482	-1.970	2.356	0.453	-1.914	-1.636	-0.701	2.745	0.152
H20	1.682	-3.736	-1.270	1.772	-3.710	-1.354	-1.036	0.973	2.002	-0.118
H21	1.494	-3.087	0.429	1.521	-3.151	0.328	0.150	0.217	1.711	-0.091
H22	0.107	-3.031	-0.853	0.192	-3.056	-0.830	0.426	0.117	1.298	0.032

Sum of the work: 3.980 eV. Energy above the relaxed shape: 4.038 eV